Computed positions (Å) and forces (eV/Å, ±0.009), distorted molecules. Atoms in the order of the SMILES, hydrogens last

## O=C(CC1CCC1)/N=C/[N+](=O)[O-]

Energy above the relaxed shape: 1.832 eV

atom	x (Å)	y (Å)	z (Å)	Fx (eV/Å)	Fy (eV/Å)	Fz (eV/Å)
O1	-1.243	0.381	-2.016	5.984	-1.533	3.441
C2	-0.014	0.085	-1.317	-10.189	3.676	-6.884
C3	-0.033	-0.962	-0.426	1.511	-2.496	2.415
C4	-0.232	-0.410	0.979	-0.017	-0.030	0.527
C5	-1.635	0.104	1.377	0.003	0.011	-0.049
C6	-1.406	-0.514	2.775	0.051	0.016	-0.052
C7	-0.322	-1.417	2.146	-0.003	-0.034	0.022
N8	0.928	0.983	-1.560	2.581	0.404	0.490
C9	1.407	1.116	-2.705	0.243	0.192	-0.282
N10	2.568	2.022	-2.901	-0.341	0.327	-0.029
O11	2.954	2.092	-4.062	0.000	-0.092	0.045
O12	3.033	2.602	-1.943	0.025	-0.037	0.045
H13	0.969	-1.385	-0.521	0.149	-0.581	0.554
H14	-0.774	-1.732	-0.635	-0.025	0.378	-0.316
H15	0.521	0.349	1.192	0.007	-0.001	0.006
H16	-1.824	1.172	1.308	0.003	-0.019	-0.016
H17	-2.408	-0.431	0.828	-0.004	0.006	-0.025
H18	-2.249	-0.998	3.258	-0.008	-0.008	-0.005
H19	-0.967	0.208	3.460	0.008	0.005	0.012
H20	-0.747	-2.362	1.805	-0.001	0.006	0.000
H21	0.582	-1.618	2.716	0.008	0.002	-0.012
H22	1.096	0.666	-3.642	0.017	-0.193	0.114

Bond to hydrogen, length, relaxed length, force on H away from its neighbour:
C3–H13 1.092 1.092 0.314
C3–H14 1.089 1.089 -0.190
C4–H15 1.090 1.090 0.005
C5–H16 1.087 1.087 -0.018
C5–H17 1.089 1.089 0.012
C6–H18 1.085 1.085 0.008
C6–H19 1.088 1.088 0.014
C7–H20 1.091 1.091 -0.005
C7–H21 1.087 1.087 0.000
C9–H22 1.085 1.085 -0.023

## CS[C@H](O)/C=C\c1ccc(C(F)(F)F)cc1

Energy above the relaxed shape: 2.325 eV

atom	x (Å)	y (Å)	z (Å)	Fx (eV/Å)	Fy (eV/Å)	Fz (eV/Å)
C1	-0.084	2.995	2.679	-0.150	3.181	1.213
S2	-1.554	2.461	1.789	0.745	0.003	-0.270
C3	-0.763	2.373	0.135	-0.226	-0.636	-0.113
O4	-0.351	3.604	-0.368	-0.891	1.583	0.161
C5	-1.773	1.766	-0.794	4.710	-6.205	0.878
C6	-1.671	0.480	-1.341	-0.789	3.659	1.439
C7	-0.716	-0.528	-1.003	0.099	-1.218	0.705
C8	-0.319	-1.447	-1.943	-0.432	-0.330	-3.787
C9	0.630	-2.487	-1.745	-2.938	1.842	-3.040
C10	1.051	-2.672	-0.529	3.451	-1.232	5.546
C11	2.208	-3.736	-0.126	-6.180	3.863	-0.035
F12	3.258	-3.049	0.173	2.191	-0.343	0.124
F13	1.820	-4.485	0.884	0.417	-0.365	1.288
F14	2.224	-4.485	-1.145	2.402	-2.640	-2.854
C15	0.664	-1.816	0.490	0.140	1.882	4.050
C16	-0.260	-0.764	0.296	1.315	-0.524	0.204
H17	-0.413	3.297	3.741	0.518	-0.871	-1.487
H18	0.306	4.017	2.263	-0.607	-2.024	0.415
H19	0.715	2.266	2.696	-0.009	-0.175	0.029
H20	0.180	1.800	0.190	-0.627	-0.038	0.146
H21	-1.126	4.216	-0.321	1.002	-0.676	-0.090
H22	-2.436	2.359	-1.173	-3.990	3.485	-1.963
H23	-2.425	0.254	-2.057	-0.311	-0.322	-0.637
H24	-0.780	-1.307	-3.018	1.102	-0.392	2.128
H25	0.893	-3.090	-2.564	0.338	-0.673	-0.802
H26	1.165	-1.825	1.629	-1.376	-0.505	-3.305
H27	-0.560	-0.094	1.097	0.096	-0.328	0.056

Bond to hydrogen, length, relaxed length, force on H away from its neighbour:
C1–H17 1.152 1.086 -1.747
C1–H18 1.170 1.086 -2.117
C1–H19 1.082 1.087 0.112
C3–H20 1.105 1.089 -0.508
O4–H21 0.989 0.961 -1.208
C5–H22 0.967 1.085 5.643
C6–H23 1.064 1.083 0.717
C8–H24 1.178 1.083 -2.420
C9–H25 1.050 1.079 1.096
C15–H26 1.244 1.081 -3.576
C16–H27 1.087 1.082 -0.187